Calculated heats of reaction (isolated molecules, 298.15 K, machine-learned potential, ±0.8 kcal/mol):

reaction: type | ΔH (kcal/mol) | Gibbs energy of reaction (kcal/mol) | log10 K
- CC(=O)OCCc1cccc(Br)c1 + nitric acid (O[N+](=O)[O-]) -> CC(=O)OCCc1ccc([N+](=O)[O-])c(Br)c1 + water (O): nitration of the aromatic ring with nitric acid | -23.8 | -21.7 | 15.9
- CC(=O)OCCc1cccc(Br)c1 + chlorine (ClCl) -> CC(=O)OC(Cl)Cc1cccc(Br)c1 + hydrogen chloride (Cl): chlorination of a saturated carbon | -30.9 | -29.8 | 21.9
- CC(=O)OCCc1cccc(Br)c1 + chlorine (ClCl) -> CC(=O)OCCc1cc(Cl)cc(Br)c1 + hydrogen chloride (Cl): chlorination of the aromatic ring | -28.8 | -27.7 | 20.3
- CC(=O)OCCc1cccc(Br)c1 + chlorine (ClCl) -> CC(=O)OCCc1ccc(Cl)c(Br)c1 + hydrogen chloride (Cl): chlorination of the aromatic ring | -27.2 | -26.5 | 19.4
- CC(=O)OCCc1cccc(Br)c1 + hydrogen chloride (Cl) -> CC(=O)OCCc1cccc(Cl)c1 + hydrogen bromide (Br): exchange of bromine for chlorine | 1.1 | 1.0 | -0.7
- CC(=O)OCCc1cccc(Br)c1 + water (O) -> acetic acid (CC(=O)O) + OCCc1cccc(Br)c1: hydrolysis of the C(=O)-O bond | 3.7 | 2.1 | -1.5
- CC(=O)OCCc1cccc(Br)c1 + chlorine (ClCl) -> O=C(CCl)OCCc1cccc(Br)c1 + hydrogen chloride (Cl): chlorination of a saturated carbon | -22.9 | -21.7 | 15.9
- CC(=O)OCCc1cccc(Br)c1 + nitric acid (O[N+](=O)[O-]) -> CC(=O)OCCc1cccc(Br)c1[N+](=O)[O-] + water (O): nitration of the aromatic ring with nitric acid | -23.8 | -22.2 | 16.3
- CSCN(C)C(=O)CC(N)=O + water (O) -> CNCSC + NC(=O)CC(=O)O: hydrolysis of the C(=O)-N bond | 7.5 | 5.4 | -3.9
- CSCN(C)C(=O)CC(N)=O + methane (C) -> acetamide (CC(N)=O) + CSCN(C)C(C)=O: exchange of groups with methane | 4.2 | -0.1 | 0.0
- CSCN(C)C(=O)CC(N)=O + hydrogen peroxide (OO) -> CN(CS(C)=O)C(=O)CC(N)=O + water (O): oxidation of the sulfur atom with hydrogen peroxide | -51.0 | -49.3 | 36.2
- CSCN(C)C(=O)CC(N)=O + chlorine (ClCl) -> CSCN(C)C(=O)C(Cl)C(N)=O + hydrogen chloride (Cl): chlorination of a saturated carbon | -23.1 | -22.5 | 16.5
- CSCN(C)C(=O)CC(N)=O + chlorine (ClCl) -> CSC(Cl)N(C)C(=O)CC(N)=O + hydrogen chloride (Cl): chlorination of a saturated carbon | -27.1 | -26.4 | 19.4
- CSCN(C)C(=O)CC(N)=O + methane (C) -> CCC(N)=O + CSCN(C)C=O: exchange of groups with methane | 7.9 | 4.4 | -3.2
- CSCN(C)C(=O)CC(N)=O + water (O) -> CSCN(C)C(=O)CC(=O)O + ammonia (N): hydrolysis of the C(=O)-N bond | 2.6 | 2.7 | -2.0